Conformers (calculated, isolated molecules, atoms numbered as in the SMILES, hydrogens last, from a machine-learned potential, ±0.004 eV):

Clc1cc2c(c3ccsc13)NCCCC2:

conformer  shape                    relative energy (eV)
1          differs in other angles  0.000
2          differs in other angles  0.082

Clc1ccc(C#Cn2ncnn2)c2[nH]cnc12:

conformer  shape                    relative energy (eV)
1          differs in other angles  0.000
2          differs in other angles  0.009

Clc1ccc(Cl)c(SC2CCCC2)c1Cl:

conformer  shape                                  relative energy (eV)
1          C5-C7-S8-C9 -106°; C7-S8-C9-C10 -179°  0.000
2          C5-C7-S8-C9 106°; C7-S8-C9-C10 174°    0.000
3          C5-C7-S8-C9 75°; C7-S8-C9-C10 -175°    0.002
4          C5-C7-S8-C9 92°; C7-S8-C9-C10 -61°     0.046
5          C5-C7-S8-C9 94°; C7-S8-C9-C10 95°      0.123

Clc1ccc(SCOCc2ccc3nnncc3c2)cn1:

conformer  shape                                                                                        relative energy (eV)
1          C4-C5-S6-C7 79°; C5-S6-C7-O8 70°; S6-C7-O8-C9 -151°; C7-O8-C9-C10 74°; O8-C9-C10-C11 64°     0.000
2          C4-C5-S6-C7 100°; C5-S6-C7-O8 74°; S6-C7-O8-C9 -165°; C7-O8-C9-C10 73°; O8-C9-C10-C11 -128°  0.015
3          C4-C5-S6-C7 129°; C5-S6-C7-O8 74°; S6-C7-O8-C9 69°; C7-O8-C9-C10 -175°; O8-C9-C10-C11 178°   0.037
4          C4-C5-S6-C7 55°; C5-S6-C7-O8 -74°; S6-C7-O8-C9 -72°; C7-O8-C9-C10 173°; O8-C9-C10-C11 44°    0.048

Clc1ccc(SCn2nnnc2Cc2ncc(Cl)nn2)c(Cl)c1:

conformer  shape                                                                                              relative energy (eV)
1          C4-C5-S6-C7 103°; C5-S6-C7-N8 -53°; S6-C7-N8-N9 93°; N11-C12-C13-C14 -125°; C12-C13-C14-N15 69°    0.000
2          C4-C5-S6-C7 103°; C5-S6-C7-N8 -52°; S6-C7-N8-N9 95°; N11-C12-C13-C14 -122°; C12-C13-C14-N15 -119°  0.020
3          C4-C5-S6-C7 107°; C5-S6-C7-N8 -56°; S6-C7-N8-N9 103°; N11-C12-C13-C14 100°; C12-C13-C14-N15 -119°  0.032
4          C4-C5-S6-C7 100°; C5-S6-C7-N8 -68°; S6-C7-N8-N9 -79°; N11-C12-C13-C14 -100°; C12-C13-C14-N15 127°  0.040
5          C4-C5-S6-C7 79°; C5-S6-C7-N8 58°; S6-C7-N8-N9 -107°; N11-C12-C13-C14 -99°; C12-C13-C14-N15 112°    0.045

Clc1ccc2c(c1)CCCC2:

conformer  shape                    relative energy (eV)
1          differs in other angles  0.000
2          differs in other angles  0.100